Bond dissociation enthalpy by substituent (computed, gas phase, 298.15 K, ±2 kJ/mol):

substituent: molecule | product | bond dissociation enthalpy (kJ/mol)
- methoxycarbonyl: COC(=O)c1nc(C(=O)O)c[nH]1 | COC(=O)C1=NC(C(=O)O)=C[N]1 + [H] | 439.5
- formyl: O=Cc1nc(C(=O)O)c[nH]1 | O=CC1=NC(C(=O)O)=C[N]1 + [H] | 437.8
- acetyl: CC(=O)c1nc(C(=O)O)c[nH]1 | CC(=O)C1=NC(C(=O)O)=C[N]1 + [H] | 444.6
- trifluoromethyl: O=C(O)c1c[nH]c(C(F)(F)F)n1 | O=C(O)C1=C[N]C(C(F)(F)F)=N1 + [H] | 427.0
- cyclopropyl: O=C(O)c1c[nH]c(C2CC2)n1 | O=C(O)C1=C[N]C(C2CC2)=N1 + [H] | 389.9
- methyl: Cc1nc(C(=O)O)c[nH]1 | CC1=NC(C(=O)O)=C[N]1 + [H] | 404.5
- carbamoyl: NC(=O)c1nc(C(=O)O)c[nH]1 | NC(=O)C1=NC(C(=O)O)=C[N]1 + [H] | 438.4
- fluoro: O=C(O)c1c[nH]c(F)n1 | O=C(O)C1=C[N]C(F)=N1 + [H] | 390.8
- cyano: N#Cc1nc(C(=O)O)c[nH]1 | N#CC1=NC(C(=O)O)=C[N]1 + [H] | 417.7
- isopropyl: CC(C)c1nc(C(=O)O)c[nH]1 | CC(C)C1=NC(C(=O)O)=C[N]1 + [H] | 404.2
- benzyl: O=C(O)c1c[nH]c(Cc2ccccc2)n1 | O=C(O)C1=C[N]C(Cc2ccccc2)=N1 + [H] | 410.2
- H: O=C(O)c1c[nH]cn1 | O=C(O)C1=C[N]C=N1 + [H] | 418.2
- methylsulfonyl: CS(=O)(=O)c1nc(C(=O)O)c[nH]1 | CS(=O)(=O)C1=NC(C(=O)O)=C[N]1 + [H] | 437.5
- hydroxy: O=C(O)c1c[nH]c(O)n1 | O=C(O)C1=C[N]C(O)=N1 + [H] | 376.7
- dimethylamino: CN(C)c1nc(C(=O)O)c[nH]1 | CN(C)C1=NC(C(=O)O)=C[N]1 + [H] | 327.5
- carboxy: O=C(O)c1c[nH]c(C(=O)O)n1 | O=C(O)C1=C[N]C(C(=O)O)=N1 + [H] | 442.7
- ethynyl: C#Cc1nc(C(=O)O)c[nH]1 | C#CC1=NC(C(=O)O)=C[N]1 + [H] | 404.5
- acetamido: CC(=O)Nc1nc(C(=O)O)c[nH]1 | CC(=O)NC1=NC(C(=O)O)=C[N]1 + [H] | 389.8
- phenyl: O=C(O)c1c[nH]c(-c2ccccc2)n1 | O=C(O)C1=C[N]C(c2ccccc2)=N1 + [H] | 382.7
- vinyl: C=Cc1nc(C(=O)O)c[nH]1 | C=CC1=NC(C(=O)O)=C[N]1 + [H] | 386.1
- aminomethyl: NCc1nc(C(=O)O)c[nH]1 | NCC1=NC(C(=O)O)=C[N]1 + [H] | 416.2
- chloro: O=C(O)c1c[nH]c(Cl)n1 | O=C(O)C1=C[N]C(Cl)=N1 + [H] | 399.5
- ethyl: CCc1nc(C(=O)O)c[nH]1 | CCC1=NC(C(=O)O)=C[N]1 + [H] | 404.5
- tert-butyl: CC(C)(C)c1nc(C(=O)O)c[nH]1 | CC(C)(C)C1=NC(C(=O)O)=C[N]1 + [H] | 403.8
- nitro: O=C(O)c1c[nH]c([N+](=O)[O-])n1 | O=C(O)C1=C[N]C([N+](=O)[O-])=N1 + [H] | 436.8
- methylthio: CSc1nc(C(=O)O)c[nH]1 | CSC1=NC(C(=O)O)=C[N]1 + [H] | 372.9
- mercapto: O=C(O)c1c[nH]c(S)n1 | O=C(O)C1=C[N]C(S)=N1 + [H] | 375.4
- hydroxymethyl: O=C(O)c1c[nH]c(CO)n1 | O=C(O)C1=C[N]C(CO)=N1 + [H] | 410.0
- methoxy: COc1nc(C(=O)O)c[nH]1 | COC1=NC(C(=O)O)=C[N]1 + [H] | 376.0
- amino: Nc1nc(C(=O)O)c[nH]1 | NC1=NC(C(=O)O)=C[N]1 + [H] | 345.5
- bromo: O=C(O)c1c[nH]c(Br)n1 | O=C(O)C1=C[N]C(Br)=N1 + [H] | 402.0
- acetoxy: CC(=O)Oc1nc(C(=O)O)c[nH]1 | CC(=O)OC1=NC(C(=O)O)=C[N]1 + [H] | 405.3